# Computed reaction enthalpies from bond strengths (isolated molecules, 298.15 K, bond dissociation enthalpies in kJ/mol, ±1.9 kJ/mol)

Cc1ccc(O)[nH]1 + [H][H] (hydrogen) → Cc1ccc[nH]1 + O (water): ΔH -79.2 kJ/mol
  broken: C-O in Cc1ccc(O)[nH]1 482.3, H-H in [H][H] (hydrogen) 435.4
  formed: C-H in Cc1ccc[nH]1 500.5, O-H in O (water) 496.4

Nc1ccc(Cl)[nH]1 + Br (hydrogen bromide) → Nc1[nH]c(Cl)cc1Br + [H][H] (hydrogen): ΔH 61.2 kJ/mol
  broken: C-H in Nc1ccc(Cl)[nH]1 499.9, Br-H in Br (hydrogen bromide) 364.7
  formed: C-Br in Nc1[nH]c(Cl)cc1Br 368.0, H-H in [H][H] (hydrogen) 435.4

Nc1ccc(F)[nH]1 + O (water) → Nc1ccc(O)[nH]1 + F (hydrogen fluoride): ΔH -16.2 kJ/mol
  broken: C-F in Nc1ccc(F)[nH]1 538.1, O-H in O (water) 496.4
  formed: C-O in Nc1ccc(O)[nH]1 480.4, F-H in F (hydrogen fluoride) 570.3